# Heats of reaction (computed, isolated molecules, 298.15 K, machine-learned potential, ±3 kJ/mol)

| reaction | type | ΔH (kJ/mol) |
| --- | --- | --- |
| CCOCS(C)(=O)=O + formamide, NC=O → CS(=O)(=O)COCC(N)=O + methane, C | reverse of the exchange of groups with methane | -31.8 |
| COC(=O)CC(C)CC(N)=O → COC(=O)CC(C)CC#N + water, O | reverse of the addition of water to the C≡N bond | 74.5 |
| C=Cc1cccc(C=CCC(N)=O)c1[N+](=O)[O-] + water, O → C=Cc1cccc(C=CCC(N)=O)c1 + nitric acid, O[N+](=O)[O-] | reverse of the nitration of the aromatic ring with nitric acid | 108.7 |